A distorted molecule: computed positions (nm), displacements from the relaxed shape (nm), forces (kJ/mol/nm, ±9) and work on the way back, half of force times distance (kJ/mol); atoms in the order of the SMILES, hydrogens last

**C=CNC(=O)Nc1cccs1**

19
positions, displacements, forces, work
C -0.3199 0.0487 0.1355 -0.0085 0.0046 0.0014 6200 -1386 -3182 31.8
C -0.2175 0.1315 0.0857 -0.0004 0.0009 -0.0109 -1002 -4237 816 6.2
N -0.0854 0.0918 0.0314 0.0084 -0.0010 -0.0134 -7759 1860 2045 47.2
C -0.0022 0.1878 0.0167 -0.0017 0.0024 0.0107 5666 -1189 -3307 23.9
O -0.0159 0.3040 0.0093 0.0011 -0.0014 -0.0037 -1105 2997 863 4.3
N 0.1275 0.1346 -0.0311 0.0095 0.0033 0.0103 -1316 241 1090 0.2
C 0.1447 0.0050 -0.0689 0.0056 0.0092 0.0006 661 -4283 949 17.6
C 0.1836 -0.1056 0.0178 0.0012 -0.0047 0.0006 -474 5192 424 12.4
C 0.1816 -0.2215 -0.0489 -0.0074 0.0078 -0.0058 1209 -7233 743 34.8
C 0.1437 -0.2396 -0.1831 -0.0075 -0.0121 -0.0087 47 4607 3364 42.7
S 0.1001 -0.0716 -0.2229 -0.0052 -0.0006 0.0028 131 -33 -891 1.6
H -0.2926 -0.0630 0.1217 0.0049 -0.0002 -0.0044 -1294 1718 592 4.6
H -0.3999 0.0901 0.1838 0.0048 0.0097 0.0101 -1846 596 913 -3.1
H -0.2254 0.2302 0.1011 0.0038 -0.0074 -0.0024 -150 3377 128 12.9
H -0.0751 0.0011 0.0497 -0.0033 0.0060 0.0138 1815 -3945 289 12.8
H 0.1776 0.2024 -0.0815 -0.0018 0.0020 -0.0006 462 982 -530 -0.7
H 0.2150 -0.0834 0.1251 0.0064 -0.0045 0.0055 -449 -641 -1636 4.5
H 0.2146 -0.3193 0.0151 -0.0069 -0.0008 0.0071 -669 2165 -1677 4.5
H 0.1592 -0.3231 -0.2436 0.0108 -0.0131 -0.0001 -126 -789 -992 -4.5

Sum of the work: 253.7 kJ/mol. Energy above the relaxed shape: 279.6 kJ/mol